Conformers, computed (gas phase, atoms numbered as in the SMILES, hydrogens last, ±0.004 eV)

CC(=O)[C@@H]1[C@@H](C(N)=O)[C@H](C)CC[C@H]1NN:

conformer  shape                                                                                                                                                                                      energy above the lowest (eV)
1          C1-C2-C4-C5 -130°; C4-C5-C6-N7 -102°; C5-C6-N7-H21 17°; C12-C13-N14-N15 56°; C13-N14-N15-H33 -85°; C2 on C4 equatorial; C6 on C5 equatorial; C10 on C9 equatorial; N14 on C13 equatorial   0.000
2          C1-C2-C4-C5 -127°; C4-C5-C6-N7 -103°; C5-C6-N7-H21 171°; C12-C13-N14-N15 -68°; C13-N14-N15-H33 32°; C2 on C4 equatorial; C6 on C5 equatorial; C10 on C9 equatorial; N14 on C13 equatorial  0.007
3          C1-C2-C4-C5 -136°; C4-C5-C6-N7 -105°; C5-C6-N7-H21 17°; C12-C13-N14-N15 52°; C13-N14-N15-H33 84°; C2 on C4 equatorial; C6 on C5 equatorial; C10 on C9 equatorial; N14 on C13 equatorial    0.043
4          C1-C2-C4-C5 -113°; C4-C5-C6-N7 -110°; C5-C6-N7-H21 11°; C12-C13-N14-N15 -68°; C13-N14-N15-H33 -87°; C2 on C4 equatorial; C6 on C5 equatorial; C10 on C9 equatorial; N14 on C13 equatorial  0.051
5          C1-C2-C4-C5 48°; C4-C5-C6-N7 44°; C5-C6-N7-H21 -22°; C12-C13-N14-N15 -167°; C13-N14-N15-H33 -99°; C2 on C4 equatorial; C6 on C5 equatorial; C10 on C9 equatorial; N14 on C13 equatorial    0.119

CC(=O)[C@@H]1[C@H](C(N)=O)[C@@H](C)CC[C@@H]1NN:

conformer  shape                                                                                                                                                                                                                energy above the lowest (eV)
1          C1-C2-C4-C5 -45°; C4-C5-C6-N7 -53°; C5-C6-N7-H21 178°; C12-C13-N14-N15 64°; C13-N14-N15-H33 86°; C2 on C4 equatorial; C6 on C5 axial; C10 on C9 axial; N14 on C13 axial; hydrogen bond N14-H···O3 2.07 Å             0.000
2          C1-C2-C4-C5 -133°; C4-C5-C6-N7 -81°; C5-C6-N7-H21 176°; C12-C13-N14-N15 66°; C13-N14-N15-H33 -87°; C2 on C4 axial; C6 on C5 equatorial; C10 on C9 equatorial; N14 on C13 equatorial; hydrogen bond N7-H···O3 2.27 Å  0.019
3          C1-C2-C4-C5 -120°; C4-C5-C6-N7 -79°; C5-C6-N7-H21 -3°; C12-C13-N14-N15 68°; C13-N14-N15-H33 -90°; C2 on C4 axial; C6 on C5 equatorial; C10 on C9 equatorial; N14 on C13 equatorial                                   0.037
4          C1-C2-C4-C5 58°; C4-C5-C6-N7 86°; C5-C6-N7-H21 -168°; C12-C13-N14-N15 167°; C13-N14-N15-H33 84°; C2 on C4 axial; C6 on C5 equatorial; C10 on C9 equatorial; N14 on C13 equatorial                                    0.084
5          C1-C2-C4-C5 -116°; C4-C5-C6-N7 -87°; C5-C6-N7-H21 12°; C12-C13-N14-N15 -76°; C13-N14-N15-H33 175°; C2 on C4 axial; C6 on C5 equatorial; C10 on C9 equatorial; N14 on C13 equatorial                                  0.157

O=[N+]([O-])[C@@H](Br)CC(F)(F)F:

conformer  shape                                                  energy above the lowest (eV)
1          O1-N2-C4-Br5 102°; N2-C4-C6-C7 74°; C4-C6-C7-F8 -58°   0.000
2          O1-N2-C4-Br5 -88°; N2-C4-C6-C7 164°; C4-C6-C7-F8 -54°  0.047
3          O1-N2-C4-Br5 171°; N2-C4-C6-C7 -65°; C4-C6-C7-F8 169°  0.131

CCO[C@@H]1[C@@H]2c3nc[nH]c3CCC[C@H]2CC[C@@H]1C(C)C:

conformer  shape                                                                                                                                         energy above the lowest (eV)
1          C1-C2-O3-C4 166°; C2-O3-C4-C5 -128°; C16-C17-C18-C19 175°; O3 on C4 axial; C6 on C5 equatorial; C13 on C14 equatorial; C18 on C17 equatorial  0.000
2          C1-C2-O3-C4 174°; C2-O3-C4-C5 -128°; C16-C17-C18-C19 83°; O3 on C4 axial; C6 on C5 equatorial; C13 on C14 equatorial; C18 on C17 equatorial   0.038
3          C1-C2-O3-C4 -165°; C2-O3-C4-C5 -86°; C16-C17-C18-C19 83°; O3 on C4 axial; C6 on C5 equatorial; C13 on C14 equatorial; C18 on C17 equatorial   0.082
4          C1-C2-O3-C4 -171°; C2-O3-C4-C5 -95°; C16-C17-C18-C19 -60°; O3 on C4 axial; C6 on C5 equatorial; C13 on C14 equatorial; C18 on C17 equatorial  0.085
5          C1-C2-O3-C4 130°; C2-O3-C4-C5 -111°; C16-C17-C18-C19 -51°; O3 on C4 axial; C6 on C5 equatorial; C13 on C14 equatorial; C18 on C17 equatorial  0.089

CCO[C@@H]1[C@H]2c3nc[nH]c3CCC[C@@H]2CC[C@H]1C(C)C:

conformer  shape                                                                                                                                              energy above the lowest (eV)
1          C1-C2-O3-C4 160°; C2-O3-C4-C5 -130°; C16-C17-C18-C19 -68°; O3 on C4 equatorial; C6 on C5 equatorial; C13 on C14 equatorial; C18 on C17 equatorial  0.000
2          C1-C2-O3-C4 171°; C2-O3-C4-C5 -102°; C16-C17-C18-C19 57°; O3 on C4 equatorial; C6 on C5 equatorial; C13 on C14 equatorial; C18 on C17 equatorial   0.098
3          C1-C2-O3-C4 168°; C2-O3-C4-C5 -95°; C16-C17-C18-C19 -152°; O3 on C4 equatorial; C6 on C5 equatorial; C13 on C14 equatorial; C18 on C17 equatorial  0.152
4          C1-C2-O3-C4 -176°; C2-O3-C4-C5 60°; C16-C17-C18-C19 -152°; O3 on C4 equatorial; C6 on C5 equatorial; C13 on C14 equatorial; C18 on C17 equatorial  0.172

CC(=O)[C@@H]1CCC[C@@H](Sc2ccco2)[C@@H]1S(N)(=O)=O:

conformer  shape                                                                                                                                                                                            energy above the lowest (eV)
1          C1-C2-C4-C5 -86°; C7-C8-S9-C10 -71°; C8-S9-C10-C11 113°; C8-C15-S16-N17 -28°; C15-S16-N17-H35 -60°; C2 on C4 axial; S9 on C8 equatorial; S16 on C15 equatorial; hydrogen bond N17-H···O3 2.22 Å  0.000
2          C1-C2-C4-C5 -153°; C7-C8-S9-C10 180°; C8-S9-C10-C11 87°; C8-C15-S16-N17 -85°; C15-S16-N17-H35 147°; C2 on C4 equatorial; S9 on C8 axial; S16 on C15 axial; hydrogen bond N17-H···O3 2.25 Å       0.098
3          C1-C2-C4-C5 -152°; C7-C8-S9-C10 -169°; C8-S9-C10-C11 97°; C8-C15-S16-N17 -85°; C15-S16-N17-H35 147°; C2 on C4 equatorial; S9 on C8 axial; S16 on C15 axial; hydrogen bond N17-H···O3 2.25 Å      0.098
4          C1-C2-C4-C5 -11°; C7-C8-S9-C10 167°; C8-S9-C10-C11 87°; C8-C15-S16-N17 90°; C15-S16-N17-H35 -145°; C2 on C4 equatorial; S9 on C8 axial; S16 on C15 axial                                         0.131
5          C1-C2-C4-C5 -157°; C7-C8-S9-C10 -62°; C8-S9-C10-C11 113°; C8-C15-S16-N17 170°; C15-S16-N17-H35 104°; C2 on C4 equatorial; S9 on C8 axial; S16 on C15 axial                                       0.151